Conformers (computed, isolated molecules, atoms numbered as in the SMILES, hydrogens last, machine-learned potential, ±0.004 eV)

**O=[N+]([O-])c1ccc(/C=C\C=C\CCO)cc1**

conformer  shape                                                                                               ΔE (eV)
1          O1-N2-C4-C5 0°; C6-C7-C8-C9 41°; C8-C9-C10-C11 -178°; C10-C11-C12-C13 105°; C11-C12-C13-O14 -65°    0.000
2          O1-N2-C4-C5 1°; C6-C7-C8-C9 145°; C8-C9-C10-C11 172°; C10-C11-C12-C13 -3°; C11-C12-C13-O14 67°      0.039
3          O1-N2-C4-C5 1°; C6-C7-C8-C9 -40°; C8-C9-C10-C11 178°; C10-C11-C12-C13 118°; C11-C12-C13-O14 176°    0.049
4          O1-N2-C4-C5 -179°; C6-C7-C8-C9 141°; C8-C9-C10-C11 177°; C10-C11-C12-C13 127°; C11-C12-C13-O14 62°  0.050
5          O1-N2-C4-C5 180°; C6-C7-C8-C9 41°; C8-C9-C10-C11 -177°; C10-C11-C12-C13 113°; C11-C12-C13-O14 174°  0.052

**O=[N+]([O-])c1ccc(/C=C\C=C/CF)cc1**

conformer  shape                                                                            ΔE (eV)
1          O1-N2-C4-C5 180°; C6-C7-C8-C9 -144°; C8-C9-C10-C11 -169°; C10-C11-C12-F13 -129°  0.000
2          O1-N2-C4-C5 178°; C6-C7-C8-C9 41°; C8-C9-C10-C11 -174°; C10-C11-C12-F13 133°     0.011
3          O1-N2-C4-C5 -179°; C6-C7-C8-C9 41°; C8-C9-C10-C11 49°; C10-C11-C12-F13 140°      0.067
4          O1-N2-C4-C5 178°; C6-C7-C8-C9 138°; C8-C9-C10-C11 -56°; C10-C11-C12-F13 117°     0.121

**O=[N+]([O-])c1ccc(/C=C\C=C\CF)cc1**

conformer  shape                                                                        ΔE (eV)
1          O1-N2-C4-C5 179°; C6-C7-C8-C9 142°; C8-C9-C10-C11 177°; C10-C11-C12-F13 2°   0.000
2          O1-N2-C4-C5 -1°; C6-C7-C8-C9 41°; C8-C9-C10-C11 -175°; C10-C11-C12-F13 121°  0.009
3          O1-N2-C4-C5 180°; C6-C7-C8-C9 44°; C8-C9-C10-C11 43°; C10-C11-C12-F13 0°     0.151
4          O1-N2-C4-C5 -1°; C6-C7-C8-C9 -45°; C8-C9-C10-C11 -42°; C10-C11-C12-F13 123°  0.168

**O=[N+]([O-])c1ccc(/C=C/C=C/CO)cc1**

conformer  shape                                                                                                 ΔE (eV)
1          O1-N2-C4-C5 179°; C6-C7-C8-C9 -172°; C8-C9-C10-C11 -179°; C10-C11-C12-O13 121°; C11-C12-O13-H24 -56°  0.000
2          O1-N2-C4-C5 -1°; C6-C7-C8-C9 6°; C8-C9-C10-C11 -179°; C10-C11-C12-O13 6°; C11-C12-O13-H24 68°         0.009
3          O1-N2-C4-C5 180°; C6-C7-C8-C9 5°; C8-C9-C10-C11 -179°; C10-C11-C12-O13 0°; C11-C12-O13-H24 180°       0.015
4          O1-N2-C4-C5 179°; C6-C7-C8-C9 -174°; C8-C9-C10-C11 -179°; C10-C11-C12-O13 125°; C11-C12-O13-H24 169°  0.043
5          O1-N2-C4-C5 -179°; C6-C7-C8-C9 -4°; C8-C9-C10-C11 -180°; C10-C11-C12-O13 117°; C11-C12-O13-H24 67°    0.058